Bond dissociation enthalpies (computed, isolated molecules, 298.15 K, machine-learned potential, ±0.5 kcal/mol):

NCC1CC(Br)C(=O)O1:

bond	radicals formed	bond dissociation enthalpy (kcal/mol)
C-N	[NH2] (amino radical) + [CH2]C1CC(Br)C(=O)O1	88.3
C-C	[CH2]N + O=C1O[CH]CC1Br	85.0
C-Br	NCC1C[CH]C(=O)O1 + [Br] (bromine atom)	62.5
N-H	[NH]CC1CC(Br)C(=O)O1 + [H] (hydrogen atom)	101.6
C-H	N[CH]C1CC(Br)C(=O)O1 + [H] (hydrogen atom)	92.6
C-H	NC[C]1CC(Br)C(=O)O1 + [H] (hydrogen atom)	98.4
C-H	NCC1[CH]C(Br)C(=O)O1 + [H] (hydrogen atom)	97.5
C-H	NCC1C[C](Br)C(=O)O1 + [H] (hydrogen atom)	92.0

NCC1CC(Br)OC1=O:

bond	radicals formed	bond dissociation enthalpy (kcal/mol)
C-N	[NH2] (amino radical) + [CH2]C1CC(Br)OC1=O	88.3
C-C	[CH2]N + O=C1[CH]CC(Br)O1	80.4
C-Br	NCC1C[CH]OC1=O + [Br] (bromine atom)	69.3
N-H	[NH]CC1CC(Br)OC1=O + [H] (hydrogen atom)	101.0
C-H	N[CH]C1CC(Br)OC1=O + [H] (hydrogen atom)	92.2
C-H	NC[C]1CC(Br)OC1=O + [H] (hydrogen atom)	94.1
C-H	NCC1[CH]C(Br)OC1=O + [H] (hydrogen atom)	99.1
C-H	NCC1C[C](Br)OC1=O + [H] (hydrogen atom)	98.6

NCC1CC(C(=O)O)OC1=O:

bond	radicals formed	bond dissociation enthalpy (kcal/mol)
C-N	[NH2] (amino radical) + [CH2]C1CC(C(=O)O)OC1=O	88.3
C-C	[CH2]N + O=C1[CH]CC(C(=O)O)O1	79.3
C-C	NCC1C[CH]OC1=O + O=[C]O	87.4
C-O	NCC1CC([C]=O)OC1=O + [OH] (hydroxyl radical)	108.7
N-H	[NH]CC1CC(C(=O)O)OC1=O + [H] (hydrogen atom)	100.5
C-H	N[CH]C1CC(C(=O)O)OC1=O + [H] (hydrogen atom)	91.5
C-H	NC[C]1CC(C(=O)O)OC1=O + [H] (hydrogen atom)	93.2
C-H	NCC1[CH]C(C(=O)O)OC1=O + [H] (hydrogen atom)	100.4
C-H	NCC1C[C](C(=O)O)OC1=O + [H] (hydrogen atom)	88.1
O-H	NCC1CC(C([O])=O)OC1=O + [H] (hydrogen atom)	110.7

NCC1CC(C(F)(F)F)OC1=O:

bond	radicals formed	bond dissociation enthalpy (kcal/mol)
C-N	[NH2] (amino radical) + [CH2]C1CC(C(F)(F)F)OC1=O	88.6
C-C	[CH2]N + O=C1[CH]CC(C(F)(F)F)O1	80.0
C-C	NCC1C[CH]OC1=O + F[C](F)F	96.2
C-F	NCC1CC([C](F)F)OC1=O + [F] (fluorine atom)	127.2
N-H	[NH]CC1CC(C(F)(F)F)OC1=O + [H] (hydrogen atom)	101.0
C-H	N[CH]C1CC(C(F)(F)F)OC1=O + [H] (hydrogen atom)	92.8
C-H	NC[C]1CC(C(F)(F)F)OC1=O + [H] (hydrogen atom)	93.6
C-H	NCC1[CH]C(C(F)(F)F)OC1=O + [H] (hydrogen atom)	100.9
C-H	NCC1C[C](C(F)(F)F)OC1=O + [H] (hydrogen atom)	98.6

NCC1CC(C(N)=O)C(=O)O1:

bond	radicals formed	bond dissociation enthalpy (kcal/mol)
C-N	[NH2] (amino radical) + [CH2]C1CC(C(N)=O)C(=O)O1	88.4
C-C	[CH2]N + NC(=O)C1C[CH]OC1=O	84.3
C-C	NCC1C[CH]C(=O)O1 + N[C]=O	84.0
C-N	NCC1CC([C]=O)C(=O)O1 + [NH2] (amino radical)	104.2
N-H	[NH]CC1CC(C(N)=O)C(=O)O1 + [H] (hydrogen atom)	100.6
C-H	N[CH]C1CC(C(N)=O)C(=O)O1 + [H] (hydrogen atom)	92.3
C-H	NC[C]1CC(C(N)=O)C(=O)O1 + [H] (hydrogen atom)	97.9
C-H	NCC1[CH]C(C(N)=O)C(=O)O1 + [H] (hydrogen atom)	100.2
C-H	NCC1C[C](C(N)=O)C(=O)O1 + [H] (hydrogen atom)	89.4
N-H	[NH]C(=O)C1CC(CN)OC1=O + [H] (hydrogen atom)	114.6

NCC1CC(C2CC2)OC1=O:

bond	radicals formed	bond dissociation enthalpy (kcal/mol)
C-N	[NH2] (amino radical) + [CH2]C1CC(C2CC2)OC1=O	87.8
C-C	[CH2]N + O=C1[CH]CC(C2CC2)O1	79.5
C-C	NCC1C[CH]OC1=O + [CH]1CC1	98.8
N-H	[NH]CC1CC(C2CC2)OC1=O + [H] (hydrogen atom)	101.0
C-H	N[CH]C1CC(C2CC2)OC1=O + [H] (hydrogen atom)	92.2
C-H	NC[C]1CC(C2CC2)OC1=O + [H] (hydrogen atom)	94.4
C-H	NCC1[CH]C(C2CC2)OC1=O + [H] (hydrogen atom)	100.3
C-H	NCC1C[C](C2CC2)OC1=O + [H] (hydrogen atom)	94.9
C-H	NCC1CC([C]2CC2)OC1=O + [H] (hydrogen atom)	107.7
C-H	NCC1CC(C2[CH]C2)OC1=O + [H] (hydrogen atom)	109.2